Geometry (computed, isolated molecules, Å, at the energy minimum)

46
C14H27N2O2P
C -0.003 0.104 1.072
H -1.281 -4.689 -0.368
H -2.307 3.028 -0.677
H -1.236 -0.120 2.823
H 1.357 2.763 1.153
H 2.481 1.910 -3.144
H 0.937 3.927 -3.186
H -1.988 -0.412 0.486
O 2.466 3.552 -0.748
C -1.018 -6.260 1.075
H 0.302 -2.204 -0.411
H -2.428 -4.629 0.977
H 2.058 4.963 -4.101
H 1.009 -0.187 0.765
H 4.155 1.877 -2.539
C -0.892 -2.606 1.346
C -0.052 -1.902 2.418
C -0.702 0.633 -0.875
O -0.527 -3.972 1.423
N -1.971 3.360 0.218
H -1.234 4.023 0.015
N 1.348 2.687 -0.896
H 0.476 0.043 3.208
C -1.452 2.249 1.004
H -1.129 2.640 1.972
C -1.385 -4.842 0.711
H 1.328 5.566 -2.612
H -1.645 -6.965 0.531
C -0.975 -0.538 0.091
H 3.788 2.702 -4.055
H 0.023 -6.455 0.825
C 0.891 2.369 0.249
H -0.287 -2.365 3.377
H -1.528 1.003 -1.481
P 3.164 4.054 -2.172
H -1.152 -6.425 2.143
H -2.278 1.567 1.208
H 0.997 -2.128 2.207
H -1.956 -2.511 1.615
C -0.719 -2.018 -0.066
C -0.228 -0.374 2.486
H 0.161 0.456 -1.515
C 3.408 2.475 -3.058
C 1.721 4.677 -3.104
C -0.289 1.472 0.374
H -1.408 -2.495 -0.764
SMILES: CCO[C@H]1CC[C@H]2[C@H](C1)C[C@@]2(/C=N/OP(C)C)CN

46
C14H27N2O2P
O 3.546 0.769 -0.872
H -0.588 2.688 -0.292
C 1.672 -0.128 -1.974
H 3.848 2.003 0.765
H -0.089 -0.437 -3.139
N -2.307 -0.497 1.118
H -1.016 1.688 -2.399
C 2.140 0.640 -0.752
H -4.198 -1.370 -1.275
C -0.062 1.746 -0.455
N -3.694 -1.419 -2.152
C 0.160 -0.209 -2.103
H -2.617 -3.117 4.109
H -0.232 -1.228 -0.187
P -2.809 -0.768 3.658
H -3.932 -2.800 2.977
C -2.816 -0.268 -2.301
H 1.912 0.073 0.163
H -2.295 -0.361 -3.255
H -0.482 -1.057 2.939
H -0.175 1.169 0.467
C -2.503 0.225 0.088
C -0.993 -0.612 3.792
C 5.683 1.118 0.078
H -3.438 0.628 -2.374
C 1.427 1.984 -0.677
H 5.904 1.912 -0.632
H -0.674 -1.113 4.707
H 2.106 -1.129 -1.968
O -3.109 -0.034 2.195
H -0.930 -2.117 -1.548
C -2.905 -2.541 3.229
H 1.832 2.586 0.137
H 2.085 0.393 -2.842
H 6.229 1.314 1.000
C -0.700 0.991 -1.620
H 1.607 2.527 -1.609
H -3.151 -2.273 -2.121
C -1.785 -0.054 -1.186
H -0.724 0.441 3.872
C 4.200 1.054 0.349
H 6.031 0.175 -0.340
H -3.207 1.056 0.131
H 3.971 0.267 1.078
H -2.248 -2.793 2.399
C -0.671 -1.125 -1.178
SMILES: CCO[C@H]1CC[C@H]2[C@@H](C1)C[C@]2(/C=N/OP(C)C)CN

46
C14H27N2O2P
H -2.229 0.769 1.222
H 4.134 -0.597 4.901
C -1.198 -0.927 -5.390
O -2.220 -1.998 -3.109
C -0.835 -0.159 -0.287
H -1.480 -2.195 -0.913
C 0.383 -0.703 0.541
H -3.291 0.527 -4.056
C -1.633 -0.129 1.056
H -0.314 -1.014 2.630
H -0.145 1.184 3.453
H 0.322 -1.793 0.489
C -1.371 -1.164 -1.251
C -0.720 1.228 -0.908
C 0.211 1.060 2.428
H 2.465 -1.057 0.745
O 2.366 0.088 3.072
H -0.955 -0.005 -4.863
H 2.919 -1.863 4.711
C -3.772 -0.306 -4.566
H 1.122 -0.124 4.712
C 2.201 1.048 0.920
H -2.275 -1.002 1.169
H -0.181 1.915 1.873
N 0.261 1.276 -1.989
H -4.046 -0.003 -5.578
H -1.406 -0.696 -6.436
P -2.668 -1.757 -4.690
C -0.313 -0.253 1.851
C 3.100 -0.866 5.108
H -1.729 1.525 -1.221
H 1.761 1.871 0.354
H 3.283 1.176 0.888
H 0.393 2.233 -2.289
H 2.057 2.100 2.796
H -0.346 -1.604 -5.356
H -0.100 0.763 -2.782
H 2.351 1.140 4.842
C 2.160 0.127 4.469
H 2.033 -0.273 -0.774
N -1.719 -0.851 -2.435
C 1.829 -0.294 0.295
H -0.407 1.933 -0.141
H 2.952 -0.890 6.187
C 1.732 1.144 2.363
H -4.682 -0.583 -4.037
SMILES: CCO[C@H]1CC[C@H]2[C@@H](C1)C[C@@]2(/C=N/OP(C)C)CN